Distorted molecules, calculated positions (Å), displacements from the relaxed shape (Å), forces (kJ/mol/Å, ±0.9) and work on the way back, half of force times distance (kJ/mol). Atoms in the order of the SMILES, hydrogens last

## COO/C=C\CC(C)(C)C

26
positions, displacements, forces, work
C -0.586 -4.042 1.245 0.000 0.000 0.000 4.1 -0.2 -0.3 0.0
O 0.631 -3.379 0.970 0.000 0.000 0.000 -5.1 -1.5 -1.3 0.0
O 0.230 -2.014 0.627 0.000 0.000 0.000 -29.7 -57.7 13.1 0.0
C 1.124 -1.183 1.243 0.000 0.000 0.000 -94.0 -213.1 32.8 0.0
C 1.408 -0.089 0.622 -0.063 -0.065 -0.061 341.9 421.0 240.3 31.8
C 1.031 0.435 -0.672 0.000 0.000 0.000 -69.2 -28.4 -130.6 0.0
C -0.145 1.430 -0.678 0.000 0.000 0.000 -7.1 4.3 1.2 0.0
C -1.394 0.773 -0.099 0.000 0.000 0.000 -0.5 1.6 -0.6 0.0
C 0.205 2.674 0.135 0.000 0.000 0.000 -2.0 1.3 1.9 0.0
C -0.413 1.832 -2.126 0.000 0.000 0.000 3.7 1.9 0.4 0.0
H -1.249 -4.005 0.382 0.000 0.000 0.000 -1.1 -0.1 -1.2 0.0
H -0.297 -5.071 1.445 0.000 0.000 0.000 -1.1 -1.8 1.3 0.0
H -1.079 -3.611 2.116 0.000 0.000 0.000 -0.1 -0.2 -0.1 0.0
H 1.462 -1.523 2.211 0.000 0.000 0.000 5.6 16.9 -3.7 0.0
H 2.098 0.624 1.280 0.000 0.000 0.000 -141.6 -143.4 -133.1 0.0
H 1.878 0.911 -1.173 0.000 0.000 0.000 5.1 -5.0 15.2 0.0
H 0.747 -0.437 -1.265 0.000 0.000 0.000 -11.5 10.8 -34.7 0.0
H -2.233 1.471 -0.116 0.000 0.000 0.000 1.5 -0.6 -0.1 0.0
H -1.232 0.461 0.933 0.000 0.000 0.000 -0.7 0.0 0.2 0.0
H -1.672 -0.109 -0.677 0.000 0.000 0.000 0.1 -1.3 0.1 0.0
H -0.605 3.404 0.079 0.000 0.000 0.000 1.8 -1.7 -0.1 0.0
H 1.111 3.148 -0.246 0.000 0.000 0.000 0.7 -0.4 0.0 0.0
H 0.362 2.430 1.186 0.000 0.000 0.000 0.5 -0.3 -1.1 0.0
H 0.459 2.324 -2.563 0.000 0.000 0.000 -1.9 -1.0 0.6 0.0
H -1.256 2.523 -2.187 0.000 0.000 0.000 1.1 0.2 0.9 0.0
H -0.649 0.958 -2.734 0.000 0.000 0.000 -0.5 -1.0 -0.7 0.0

Sum of the work: 31.8 kJ/mol. Energy above the relaxed shape: 33.5 kJ/mol

## COC(=O)COC(=O)OCSC

22
positions, displacements, forces, work
C -1.592 1.957 3.465 -0.010 -0.028 0.002 117.0 204.1 42.4 3.4
O -1.535 2.349 2.101 0.006 -0.004 0.022 -47.9 41.2 -25.5 0.5
C -0.680 1.676 1.363 -0.008 0.027 0.017 78.5 -163.9 13.7 2.4
O 0.029 0.780 1.783 -0.012 -0.002 0.016 -46.9 82.4 -43.7 0.2
C -0.734 2.117 -0.077 -0.024 -0.011 0.012 213.2 163.6 -4.3 3.5
O 0.101 1.336 -0.913 -0.024 0.003 -0.003 -0.2 -113.7 -5.7 0.2
C -0.396 0.082 -1.125 -0.037 -0.022 -0.001 181.0 109.6 -55.6 4.5
O -1.470 -0.285 -0.778 -0.032 0.008 -0.006 -46.7 -56.9 5.6 -0.5
O 0.554 -0.618 -1.833 0.004 -0.036 -0.025 -94.8 268.3 123.6 6.6
C 0.163 -1.904 -2.066 0.001 0.042 -0.001 -98.6 -270.0 10.8 5.7
S 1.428 -2.762 -2.945 -0.023 0.004 0.024 28.1 -37.0 -66.5 1.2
C 2.695 -2.823 -1.682 -0.008 -0.010 -0.009 -18.3 -1.8 87.5 0.3
H -0.617 2.144 3.930 -0.005 -0.008 0.004 -17.7 -14.5 -8.6 -0.1
H -1.831 0.955 3.585 0.020 0.017 0.023 -57.8 -171.1 4.3 2.0
H -2.302 2.632 3.910 0.034 0.010 -0.001 -34.1 -6.6 14.2 0.6
H -0.277 3.167 -0.143 0.036 0.029 -0.001 -85.9 -137.9 8.4 3.5
H -1.711 2.096 -0.460 0.028 -0.024 -0.018 -134.5 20.4 -20.0 1.9
H -0.012 -2.452 -1.112 0.015 -0.014 0.001 -3.6 45.9 -47.9 0.4
H -0.756 -1.997 -2.681 -0.015 -0.031 -0.012 45.4 26.4 32.9 0.9
H 2.970 -1.810 -1.382 -0.019 -0.005 0.005 9.9 -17.4 -11.7 0.1
H 3.557 -3.346 -2.095 -0.008 -0.015 -0.010 -10.0 8.2 3.4 0.0
H 2.327 -3.361 -0.783 -0.008 0.002 0.027 23.9 20.8 -57.4 0.8

Sum of the work: 38.2 kJ/mol. Energy above the relaxed shape: 37.7 kJ/mol

## Nc1ccc(N(C(=O)O)C2CCC2)cc1

29
positions, displacements, forces, work
N 2.158 3.500 1.615 0.015 0.043 -0.082 224.9 -164.3 236.3 11.5
C 1.378 2.308 1.541 -0.057 0.018 0.135 736.5 -349.2 -102.5 31.1
C 2.145 0.992 1.337 0.037 -0.094 0.148 -286.9 179.7 -105.9 21.6
C 1.361 -0.153 0.810 -0.047 -0.094 -0.029 1199.0 183.8 326.3 41.5
C 0.146 -0.063 0.750 0.121 -0.037 0.049 -1166.0 275.9 -205.2 80.7
N -0.643 -1.089 0.294 0.049 0.112 -0.028 -438.2 -703.9 -95.5 48.8
C -1.231 -2.146 1.145 -0.094 -0.053 -0.101 1072.0 1930.6 486.4 126.1
O -1.623 -3.104 0.945 0.117 0.013 -0.066 -749.6 -1574.7 -386.7 41.3
O -0.858 -1.697 2.520 -0.028 0.010 0.012 32.5 178.6 -358.2 1.7
C -1.006 -1.571 -1.169 -0.068 -0.101 -0.087 548.2 1249.9 160.8 88.8
C 0.148 -1.441 -2.097 -0.087 0.055 -0.016 317.1 -309.8 -211.3 20.6
C -0.816 -0.856 -3.163 -0.068 0.076 -0.031 -136.5 -694.7 415.2 28.2
C -1.635 -0.364 -2.057 -0.020 0.040 -0.092 -119.0 -89.2 289.0 13.9
C -0.582 1.164 0.822 0.068 -0.006 -0.095 -81.8 -50.8 112.9 8.0
C 0.133 2.288 1.198 0.087 -0.031 -0.066 -740.8 326.4 -19.1 36.7
H 3.013 3.247 2.260 -0.017 -0.056 0.114 -184.8 74.9 -178.4 10.7
H 1.683 4.183 2.163 0.077 0.025 -0.015 -57.6 68.9 20.7 1.5
H 3.219 1.114 1.235 0.034 0.064 -0.059 -6.7 -52.0 35.3 2.8
H 1.788 -1.120 0.779 -0.145 -0.129 0.097 79.5 -63.2 -46.3 3.9
H -1.252 -2.378 2.954 -0.063 0.028 -0.111 -146.7 -277.1 266.7 14.1
H -1.418 -2.392 -1.098 0.074 0.012 0.023 -413.6 -755.3 44.1 19.3
H 0.685 -2.455 -2.341 -0.034 -0.004 -0.071 -115.4 129.1 6.8 -1.5
H 1.090 -0.884 -1.866 0.108 -0.136 -0.046 -142.7 46.2 38.4 11.7
H -0.484 -0.255 -3.758 -0.121 -0.052 0.081 379.1 679.2 -628.8 66.1
H -1.190 -1.685 -3.797 0.063 0.044 -0.122 -44.6 32.1 74.6 5.2
H -1.333 0.629 -1.606 -0.038 0.033 0.072 -19.7 -118.6 -66.7 4.0
H -2.690 -0.482 -2.083 0.008 -0.048 -0.029 -105.1 49.9 -38.4 1.1
H -1.741 1.106 0.802 -0.015 -0.089 -0.018 227.5 33.2 -23.3 3.0
H -0.486 3.325 1.329 0.002 0.079 -0.100 139.6 -235.7 -47.6 6.8

Sum of the work: 749.2 kJ/mol. Energy above the relaxed shape: 720.6 kJ/mol

## C#CC(=O)CC(=O)c1ccc(N)cc1

23
positions, displacements, forces, work
C 4.084 -0.486 -1.377 0.000 0.000 0.000 0.0 -0.4 0.7 0.0
C 3.220 0.355 -1.354 0.000 0.000 0.000 -15.2 17.0 32.0 0.0
C 2.175 1.363 -1.276 0.000 0.000 0.000 -88.2 95.7 50.0 0.0
O 1.625 1.782 -2.270 0.000 0.000 0.000 11.1 -15.4 -38.9 0.0
C 1.743 1.933 0.109 -0.088 0.096 -0.010 673.3 -650.2 121.1 61.4
C 1.309 0.701 0.997 0.000 0.000 0.000 -59.2 90.6 -7.3 0.0
O 2.001 0.274 1.900 0.000 0.000 0.000 10.9 22.7 -48.6 0.0
C -0.031 0.149 0.704 0.000 0.000 0.000 7.1 -14.5 -2.1 0.0
C -0.846 0.644 -0.317 0.000 0.000 0.000 0.1 -1.4 3.2 0.0
C -2.092 0.089 -0.558 0.000 0.000 0.000 -2.7 2.7 -3.0 0.0
C -2.553 -0.979 0.215 0.000 0.000 0.000 2.5 -2.4 3.8 0.0
N -3.818 -1.502 0.012 0.000 0.000 0.000 0.7 1.6 -1.7 0.0
C -1.737 -1.477 1.242 0.000 0.000 0.000 -2.7 2.1 -2.6 0.0
C -0.497 -0.919 1.478 0.000 0.000 0.000 -3.6 -4.2 -0.1 0.0
H 4.844 -1.228 -1.409 0.000 0.000 0.000 -0.1 0.2 -1.3 0.0
H 2.737 2.204 0.600 0.000 0.000 0.000 -135.1 21.4 -47.9 0.0
H 1.101 2.639 0.026 0.000 0.000 0.000 -399.0 439.3 -59.9 0.0
H -0.513 1.460 -0.944 0.000 0.000 0.000 -0.4 -1.2 -1.4 0.0
H -2.715 0.483 -1.351 0.000 0.000 0.000 1.4 -0.8 1.4 0.0
H -4.213 -1.348 -0.899 0.000 0.000 0.000 0.0 -0.1 0.8 0.0
H -3.962 -2.439 0.347 0.000 0.000 0.000 0.0 -0.7 0.4 0.0
H -2.089 -2.300 1.848 0.000 0.000 0.000 -0.6 -1.4 1.7 0.0
H 0.138 -1.299 2.266 0.000 0.000 0.000 -0.2 -0.3 -0.3 0.0

Sum of the work: 61.4 kJ/mol. Energy above the relaxed shape: 55.9 kJ/mol